**Interaction energies of NC(=O)N1CC1 and phenol (Oc1ccccc1), O···H (computed, isolated molecules, molecules kept rigid in the shapes that they have in contact, zero with the same shapes far apart, machine-learned potential, ±0.004 eV)**

distance (Å): interaction energy (eV)
1.39: -0.189
1.59: -0.466
1.79: -0.526
1.99: -0.493
2.19: -0.428
2.49: -0.323
2.79: -0.235
3.29: -0.137
3.79: -0.082
4.79: -0.034
5.79: -0.017
7.79: -0.007